Conformers (computed, isolated molecules, atoms numbered as in the SMILES, hydrogens last, ±0.004 eV)

O=C(CCc1ccccc1)OCBr

| conformer | shape | energy above the lowest (eV) |
| --- | --- | --- |
| 1 | O1-C2-C3-C4 29°; C2-C3-C4-C5 70°; C3-C4-C5-C6 81°; O1-C2-O11-C12 4°; C2-O11-C12-Br13 85° | 0.000 |
| 2 | O1-C2-C3-C4 47°; C2-C3-C4-C5 66°; C3-C4-C5-C6 83°; O1-C2-O11-C12 -2°; C2-O11-C12-Br13 -84° | 0.003 |
| 3 | O1-C2-C3-C4 -109°; C2-C3-C4-C5 66°; C3-C4-C5-C6 80°; O1-C2-O11-C12 1°; C2-O11-C12-Br13 90° | 0.035 |
| 4 | O1-C2-C3-C4 40°; C2-C3-C4-C5 67°; C3-C4-C5-C6 -96°; O1-C2-O11-C12 0°; C2-O11-C12-Br13 -179° | 0.093 |
| 5 | O1-C2-C3-C4 51°; C2-C3-C4-C5 63°; C3-C4-C5-C6 81°; O1-C2-O11-C12 -1°; C2-O11-C12-Br13 -177° | 0.096 |

CP(C)NS(=O)(=O)c1noc([C@@](C)(CCO)c2c[nH]nn2)n1

| conformer | shape | energy above the lowest (eV) |
| --- | --- | --- |
| 1 | C1-P2-N4-S5 -133°; P2-N4-S5-O6 -40°; N4-S5-C8-N9 6°; O10-C11-C12-C13 87°; C11-C12-C14-C15 74° | 0.000 |
| 2 | C1-P2-N4-S5 40°; P2-N4-S5-O6 166°; N4-S5-C8-N9 120°; O10-C11-C12-C13 -82°; C11-C12-C14-C15 58° | 0.035 |
| 3 | C1-P2-N4-S5 -130°; P2-N4-S5-O6 -38°; N4-S5-C8-N9 100°; O10-C11-C12-C13 97°; C11-C12-C14-C15 36°; hydrogen bond O16-H···N21 1.95 Å | 0.071 |
| 4 | C1-P2-N4-S5 63°; P2-N4-S5-O6 -31°; N4-S5-C8-N9 -123°; O10-C11-C12-C13 16°; C11-C12-C14-C15 178° | 0.083 |
| 5 | C1-P2-N4-S5 41°; P2-N4-S5-O6 24°; N4-S5-C8-N9 -8°; O10-C11-C12-C13 -178°; C11-C12-C14-C15 -62° | 0.117 |

C=C(C)C[C@@H](C)OC(=O)CC1CCC1

| conformer | shape | energy above the lowest (eV) |
| --- | --- | --- |
| 1 | C1-C2-C4-C5 121°; C2-C4-C5-C6 -180°; C4-C5-O7-C8 134°; C5-O7-C8-O9 4°; O7-C8-C10-C11 69° | 0.000 |
| 2 | C1-C2-C4-C5 -117°; C2-C4-C5-C6 66°; C4-C5-O7-C8 83°; C5-O7-C8-O9 1°; O7-C8-C10-C11 176° | 0.028 |
| 3 | C1-C2-C4-C5 123°; C2-C4-C5-C6 -180°; C4-C5-O7-C8 150°; C5-O7-C8-O9 -1°; O7-C8-C10-C11 98° | 0.031 |
| 4 | C1-C2-C4-C5 124°; C2-C4-C5-C6 -179°; C4-C5-O7-C8 151°; C5-O7-C8-O9 0°; O7-C8-C10-C11 -167° | 0.032 |
| 5 | C1-C2-C4-C5 106°; C2-C4-C5-C6 -179°; C4-C5-O7-C8 102°; C5-O7-C8-O9 5°; O7-C8-C10-C11 -18° | 0.034 |

C=CCO[C@@H](C=C)C(=O)O

| conformer | shape | energy above the lowest (eV) |
| --- | --- | --- |
| 1 | C1-C2-C3-O4 5°; C2-C3-O4-C5 -171°; C3-O4-C5-C6 87°; O4-C5-C6-C7 2°; O4-C5-C8-O9 -178°; hydrogen bond O10-H···O4 1.89 Å | 0.000 |
| 2 | C1-C2-C3-O4 124°; C2-C3-O4-C5 -70°; C3-O4-C5-C6 166°; O4-C5-C6-C7 0°; O4-C5-C8-O9 -6° | 0.006 |
| 3 | C1-C2-C3-O4 125°; C2-C3-O4-C5 -178°; C3-O4-C5-C6 86°; O4-C5-C6-C7 4°; O4-C5-C8-O9 179°; hydrogen bond O10-H···O4 1.89 Å | 0.007 |
| 4 | C1-C2-C3-O4 121°; C2-C3-O4-C5 173°; C3-O4-C5-C6 165°; O4-C5-C6-C7 -1°; O4-C5-C8-O9 -8° | 0.030 |
| 5 | C1-C2-C3-O4 -2°; C2-C3-O4-C5 -177°; C3-O4-C5-C6 166°; O4-C5-C6-C7 0°; O4-C5-C8-O9 -8° | 0.030 |

C#CC[C@@H]1CCC=C[C@@H]1S(C)(=O)=O

| conformer | shape | energy above the lowest (eV) |
| --- | --- | --- |
| 1 | C2-C3-C4-C5 -172°; C8-C9-S10-C11 149° | 0.000 |
| 2 | C2-C3-C4-C5 -67°; C8-C9-S10-C11 44° | 0.009 |
| 3 | C2-C3-C4-C5 -51°; C8-C9-S10-C11 -47° | 0.032 |
| 4 | C2-C3-C4-C5 -172°; C8-C9-S10-C11 49° | 0.033 |
| 5 | C2-C3-C4-C5 -66°; C8-C9-S10-C11 -67° | 0.034 |

C/C(=C/c1ccc(Cl)cc1)Oc1ccccc1

| conformer | shape | energy above the lowest (eV) |
| --- | --- | --- |
| 1 | C2-C3-C4-C5 176°; C1-C2-O11-C12 73°; C2-O11-C12-C13 -160° | 0.000 |
| 2 | C2-C3-C4-C5 172°; C1-C2-O11-C12 77°; C2-O11-C12-C13 20° | 0.001 |
| 3 | C2-C3-C4-C5 -8°; C1-C2-O11-C12 -73°; C2-O11-C12-C13 162° | 0.001 |
| 4 | C2-C3-C4-C5 26°; C1-C2-O11-C12 -111°; C2-O11-C12-C13 5° | 0.023 |
| 5 | C2-C3-C4-C5 155°; C1-C2-O11-C12 113°; C2-O11-C12-C13 171° | 0.023 |